Bond dissociation enthalpy by substituent, calculated (isolated molecules, 298.15 K, from a machine-learned potential, ±0.5 kcal/mol)

substituent	molecule	product	bond dissociation enthalpy (kcal/mol)
ethynyl	C#CC1CC(=O)N(OC(C)=O)C1	C#C[C]1CC(=O)N(OC(C)=O)C1 + [H]	87.1
cyano	CC(=O)ON1CC(C#N)CC1=O	CC(=O)ON1C[C](C#N)CC1=O + [H]	89.2
methoxycarbonyl	COC(=O)C1CC(=O)N(OC(C)=O)C1	COC(=O)[C]1CC(=O)N(OC(C)=O)C1 + [H]	89.7
dimethylamino	CC(=O)ON1CC(N(C)C)CC1=O	CC(=O)ON1C[C](N(C)C)CC1=O + [H]	90.7
mercapto	CC(=O)ON1CC(S)CC1=O	CC(=O)ON1C[C](S)CC1=O + [H]	92.3
acetamido	CC(=O)NC1CC(=O)N(OC(C)=O)C1	CC(=O)N[C]1CC(=O)N(OC(C)=O)C1 + [H]	94.7
cyclopropyl	CC(=O)ON1CC(C2CC2)CC1=O	CC(=O)ON1C[C](C2CC2)CC1=O + [H]	95.8
isopropyl	CC(=O)ON1CC(C(C)C)CC1=O	CC(=O)ON1C[C](C(C)C)CC1=O + [H]	96.4
hydroxy	CC(=O)ON1CC(O)CC1=O	CC(=O)ON1C[C](O)CC1=O + [H]	96.7
benzyl	CC(=O)ON1CC(Cc2ccccc2)CC1=O	CC(=O)ON1C[C](Cc2ccccc2)CC1=O + [H]	96.8
bromo	CC(=O)ON1CC(Br)CC1=O	CC(=O)ON1C[C](Br)CC1=O + [H]	97.3
trifluoromethyl	CC(=O)ON1CC(C(F)(F)F)CC1=O	CC(=O)ON1C[C](C(F)(F)F)CC1=O + [H]	100.0

substituent	molecule	product	bond dissociation enthalpy (kcal/mol)
tert-butyl	CC(C)(C)c1cc(CN)ccn1	CC(C)(C)c1[c]c(CN)ccn1 + [H]	111.5
aminomethyl	NCc1ccnc(CN)c1	NCc1[c]c(CN)ncc1 + [H]	112.9
H	NCc1ccncc1	NCc1[c]cncc1 + [H]	113.0
amino	NCc1ccnc(N)c1	NCc1[c]c(N)ncc1 + [H]	113.1
hydroxymethyl	NCc1ccnc(CO)c1	NCc1[c]c(CO)ncc1 + [H]	113.2
bromo	NCc1ccnc(Br)c1	NCc1[c]c(Br)ncc1 + [H]	114.1
cyano	N#Cc1cc(CN)ccn1	N#Cc1[c]c(CN)ccn1 + [H]	114.3
hydroxy	NCc1ccnc(O)c1	NCc1[c]c(O)ncc1 + [H]	114.7
acetyl	CC(=O)c1cc(CN)ccn1	CC(=O)c1[c]c(CN)ccn1 + [H]	114.8
fluoro	NCc1ccnc(F)c1	NCc1[c]c(F)ncc1 + [H]	114.9
carbamoyl	NCc1ccnc(C(N)=O)c1	NCc1[c]c(C(N)=O)ncc1 + [H]	115.3
carboxy	NCc1ccnc(C(=O)O)c1	NCc1[c]c(C(=O)O)ncc1 + [H]	115.6

substituent	molecule	product	bond dissociation enthalpy (kcal/mol)
dimethylphosphino	CP(C)CP(=O)(O)O	CP(C)C[P](=O)O + [OH]	120.1
fluoro	O=P(O)(O)CF	O=[P](O)CF + [OH]	121.2
4-nitrophenyl	O=[N+]([O-])c1ccc(CP(=O)(O)O)cc1	O=[N+]([O-])c1ccc(C[P](=O)O)cc1 + [OH]	121.2
propynyl	CC#CCP(=O)(O)O	CC#CC[P](=O)O + [OH]	121.3
ethyl	CCCP(=O)(O)O	CCC[P](=O)O + [OH]	121.4
ethynyl	C#CCP(=O)(O)O	C#CC[P](=O)O + [OH]	121.4
trifluoromethyl	O=P(O)(O)CC(F)(F)F	O=[P](O)CC(F)(F)F + [OH]	121.6
carboxymethyl	O=C(O)CCP(=O)(O)O	O=C(O)CC[P](=O)O + [OH]	121.7
acetyl	CC(=O)CP(=O)(O)O	CC(=O)C[P](=O)O + [OH]	122.0
acetoxy	CC(=O)OCP(=O)(O)O	CC(=O)OC[P](=O)O + [OH]	122.2
cyanomethyl	N#CCCP(=O)(O)O	N#CCC[P](=O)O + [OH]	122.3
2-hydroxyethyl	O=P(O)(O)CCCO	O=[P](O)CCCO + [OH]	123.4